Conformers (calculated, isolated molecules, atoms numbered as in the SMILES, hydrogens last, machine-learned potential, ±0.4 kJ/mol)

**C(=N/c1ccc2nc[nH]c2c1)/C1CCCC1**

| conformer | shape | ΔE (kJ/mol) |
| --- | --- | --- |
| 1 | C1-N2-C3-C4 -73°; N2-C1-C12-C13 115° | 0.00 |
| 2 | C1-N2-C3-C4 -79°; N2-C1-C12-C13 -126° | 0.09 |
| 3 | C1-N2-C3-C4 -102°; N2-C1-C12-C13 130° | 0.54 |
| 4 | C1-N2-C3-C4 -95°; N2-C1-C12-C13 125° | 0.56 |
| 5 | C1-N2-C3-C4 96°; N2-C1-C12-C13 -132° | 0.72 |

**C(=N\c1ccc2nc[nH]c2c1)/C1CCCC1**

| conformer | shape | ΔE (kJ/mol) |
| --- | --- | --- |
| 1 | C1-N2-C3-C4 -43°; N2-C1-C12-C13 -113° | 0.00 |
| 2 | C1-N2-C3-C4 -44°; N2-C1-C12-C13 -4° | 0.36 |
| 3 | C1-N2-C3-C4 -42°; N2-C1-C12-C13 -124° | 0.47 |
| 4 | C1-N2-C3-C4 -42°; N2-C1-C12-C13 113° | 1.27 |

**CC[C@]1(N)C[C@H]2NCN[C@H]2[C@H](OC(=O)c2nnn[nH]2)C1**

| conformer | shape | ΔE (kJ/mol) |
| --- | --- | --- |
| 1 | C1-C2-C3-N4 -58°; C2-C3-N4-H26 59°; C10-C11-O12-C13 93°; C11-O12-C13-O14 -4°; O12-C13-C15-N16 -6°; C2 on C3 equatorial; N4 on C3 axial; N7 on C6 axial; N9 on C10 equatorial; O12 on C11 equatorial; hydrogen bond N9-H···O14 2.18 Å | 0.00 |
| 2 | C1-C2-C3-N4 -176°; C2-C3-N4-H26 60°; C10-C11-O12-C13 157°; C11-O12-C13-O14 0°; O12-C13-C15-N16 -1°; C2 on C3 equatorial; N4 on C3 axial; N7 on C6 axial; N9 on C10 equatorial; O12 on C11 equatorial; hydrogen bond N7-H···N4 2.26 Å | 2.60 |
| 3 | C1-C2-C3-N4 62°; C2-C3-N4-H26 59°; C10-C11-O12-C13 158°; C11-O12-C13-O14 1°; O12-C13-C15-N16 -177°; C2 on C3 equatorial; N4 on C3 axial; N7 on C6 axial; N9 on C10 equatorial; O12 on C11 equatorial | 4.78 |
| 4 | C1-C2-C3-N4 -64°; C2-C3-N4-H26 -62°; C10-C11-O12-C13 156°; C11-O12-C13-O14 1°; O12-C13-C15-N16 -1° | 10.92 |
| 5 | C1-C2-C3-N4 54°; C2-C3-N4-H26 51°; C10-C11-O12-C13 159°; C11-O12-C13-O14 1°; O12-C13-C15-N16 -1° | 14.70 |

**CC[C@]1(N)C[C@H]2NCN[C@@H]2[C@H](OC(=O)c2nnn[nH]2)C1**

| conformer | shape | ΔE (kJ/mol) |
| --- | --- | --- |
| 1 | C1-C2-C3-N4 -57°; C2-C3-N4-H26 61°; C10-C11-O12-C13 82°; C11-O12-C13-O14 15°; O12-C13-C15-N16 1° | 0.00 |
| 2 | C1-C2-C3-N4 61°; C2-C3-N4-H26 -65°; C10-C11-O12-C13 162°; C11-O12-C13-O14 2°; O12-C13-C15-N16 -1° | 2.10 |
| 3 | C1-C2-C3-N4 61°; C2-C3-N4-H26 -62°; C10-C11-O12-C13 161°; C11-O12-C13-O14 2°; O12-C13-C15-N16 1° | 2.52 |
| 4 | C1-C2-C3-N4 -172°; C2-C3-N4-H26 -59°; C10-C11-O12-C13 160°; C11-O12-C13-O14 2°; O12-C13-C15-N16 -2° | 4.05 |
| 5 | C1-C2-C3-N4 -55°; C2-C3-N4-H26 -60°; C10-C11-O12-C13 162°; C11-O12-C13-O14 1°; O12-C13-C15-N16 -2° | 4.19 |